Calculated bond dissociation enthalpies (gas phase, 298.15 K, ±0.4 kcal/mol)

**CCN1CCCO1**

bond	radicals formed	bond dissociation enthalpy (kcal/mol)
C-H	[CH2]CN1CCCO1 + [H]	102.2
C-H	CCN1C[CH]CO1 + [H]	99.5
C-H	C[CH]N1CCCO1 + [H]	95.1
C-H	CCN1CC[CH]O1 + [H]	94.6
C-H	CCN1[CH]CCO1 + [H]	94.5
C-C	[CH3] + [CH2]N1CCCO1	85.5
C-N	[CH2]C + C1C[N]OC1	66.0

**CN1CCCO1**

bond	radicals formed	bond dissociation enthalpy (kcal/mol)
C-H	CN1C[CH]CO1 + [H]	99.5
C-H	[CH2]N1CCCO1 + [H]	95.6
C-H	CN1[CH]CCO1 + [H]	95.4
C-H	CN1CC[CH]O1 + [H]	94.3
C-N	[CH3] + C1C[N]OC1	65.1

**COCN1CCCO1**

bond	radicals formed	bond dissociation enthalpy (kcal/mol)
C-H	COCN1C[CH]CO1 + [H]	99.4
C-H	[CH2]OCN1CCCO1 + [H]	96.4
C-H	COCN1CC[CH]O1 + [H]	94.7
C-H	COCN1[CH]CCO1 + [H]	94.6
C-H	CO[CH]N1CCCO1 + [H]	94.4
C-O	C[O] + [CH2]N1CCCO1	82.9
C-O	[CH3] + [O]CN1CCCO1	82.8
C-N	[CH2]OC + C1C[N]OC1	65.0

**CON1CCCO1**

bond	radicals formed	bond dissociation enthalpy (kcal/mol)
C-H	CON1C[CH]CO1 + [H]	99.5
C-H	CON1[CH]CCO1 + [H]	98.3
C-H	[CH2]ON1CCCO1 + [H]	98.1
C-H	CON1CC[CH]O1 + [H]	96.0
C-O	[CH3] + [O]N1CCCO1	57.5
N-O	C[O] + C1C[N]OC1	47.3

**CSN1CCCO1**

bond	radicals formed	bond dissociation enthalpy (kcal/mol)
C-H	CSN1C[CH]CO1 + [H]	99.0
C-H	CSN1CC[CH]O1 + [H]	95.1
C-H	[CH2]SN1CCCO1 + [H]	95.0
C-H	CSN1[CH]CCO1 + [H]	94.8
C-S	[CH3] + [S]N1CCCO1	60.2
N-S	C[S] + C1C[N]OC1	46.1